Effects of one substituent (computed, gas phase, 298.15 K, from a machine-learned potential, ±2 kJ/mol)

Bond dissociation enthalpy

substituent,molecule,product,bond dissociation enthalpy (kJ/mol)
cyano,C=CCC(O)CC#N,C=CCC(O)[CH]C#N + [H],395.2
ethyl,C=CCC(O)CCC,C=CCC(O)[CH]CC + [H],419.8
hydroxy,C=CCC(O)CO,C=CCC(O)[CH]O + [H],399.1
nitro,C=CCC(O)C[N+](=O)[O-],C=CCC(O)[CH][N+](=O)[O-] + [H],412.3
formyl,C=CCC(O)CC=O,C=CCC(O)[CH]C=O + [H],388.2
acetyl,C=CCC(O)CC(C)=O,C=CCC(O)[CH]C(C)=O + [H],395.6
methylthio,C=CCC(O)CSC,C=CCC(O)[CH]SC + [H],395.9
tert-butyl,C=CCC(O)CC(C)(C)C,C=CCC(O)[CH]C(C)(C)C + [H],420.5
cyclobutyl,C=CCC(O)CC1CCC1,C=CCC(O)[CH]C1CCC1 + [H],413.6
H,C=CCC(C)O,[CH2]C(O)CC=C + [H],430.2
dihydroxyboryl,C=CCC(O)CB(O)O,C=CCC(O)[CH]B(O)O + [H],393.5

Proton affinity

substituent,molecule,product,proton affinity (kJ/mol)
chloromethyl,O=C(NCCl)Nc1ccc(F)cc1,[OH+]=C(NCCl)Nc1ccc(F)cc1,891.7
cyanomethyl,N#CCNC(=O)Nc1ccc(F)cc1,N#CCNC(=[OH+])Nc1ccc(F)cc1,879.1
allyl,C=CCNC(=O)Nc1ccc(F)cc1,C=CCNC(=[OH+])Nc1ccc(F)cc1,922.2
trimethylsilyl,C[Si](C)(C)NC(=O)Nc1ccc(F)cc1,C[Si](C)(C)NC(=[OH+])Nc1ccc(F)cc1,922.9
propargyl,C#CCNC(=O)Nc1ccc(F)cc1,C#CCNC(=[OH+])Nc1ccc(F)cc1,917.2
benzyl,O=C(NCc1ccccc1)Nc1ccc(F)cc1,[OH+]=C(NCc1ccccc1)Nc1ccc(F)cc1,933.7
phenoxy,O=C(NOc1ccccc1)Nc1ccc(F)cc1,[OH+]=C(NOc1ccccc1)Nc1ccc(F)cc1,888.0
vinyl,C=CNC(=O)Nc1ccc(F)cc1,C=CNC(=[OH+])Nc1ccc(F)cc1,898.4
H,NC(=O)Nc1ccc(F)cc1,NC(=[OH+])Nc1ccc(F)cc1,899.1